Electron affinities of radicals (computed, isolated molecules, 298.15 K, from a machine-learned potential, ±2 kJ/mol)

{"radical": "[O]c1ccc2cc(C3CC3)oc2c1", "anion": "[O-]c1ccc2cc(C3CC3)oc2c1", "electron_affinity_kj_per_mol": 208}